Calculated conformers (gas phase, atoms numbered as in the SMILES, hydrogens last, ±0.1 kcal/mol)

CC(C)(C)[C@@]12CCN[C@H]3CCS[C@@]31C[C@H](Cl)[C@@H]2Br

conformer: shape; ΔE (kcal/mol)
- 1: C1-C2-C5-C6 158°; 0.00
- 2: C1-C2-C5-C6 106°; 3.02

CC(C)(C)[C@@]12CCNC[C@@H]1CC2

conformer: shape | ΔE (kcal/mol)
- 1: C1-C2-C5-C6 -170°; C2 on C5 axial; C12 on C5 axial; C11 on C10 axial | 0.00
- 2: C1-C2-C5-C6 175° | 1.52
- 3: C1-C2-C5-C6 65° | 4.22
- 4: C1-C2-C5-C6 -176° | 4.29

CC(C)(C)[C@@]12CCNC[C@@H]1CCS2

- 1: C1-C2-C5-C6 56° | 0.00
- 2: C1-C2-C5-C6 177°; C2 on C5 equatorial; S13 on C5 axial; C11 on C10 equatorial | 0.69
- 3: C1-C2-C5-C6 69°; C2 on C5 axial; S13 on C5 equatorial; C11 on C10 axial | 1.93
- 4: C1-C2-C5-C6 -175° | 3.32

CC(C)(C)[C@@]12CCNC[C@H]1CCS2

- 1: C1-C2-C5-C6 38°; C2 on C5 axial; S13 on C5 equatorial; C11 on C10 equatorial | 0.00
- 2: C1-C2-C5-C6 70°; C2 on C5 axial; S13 on C5 equatorial; C11 on C10 equatorial | 0.23
- 3: C1-C2-C5-C6 -174° | 1.30

CC(C)(C)[C@@]12CCNC[C@H]1N[C@@H](SCS(N)(=O)=O)C2

- 1: C1-C2-C5-C6 -164°; N11-C12-S13-C14 -76°; C12-S13-C14-S15 65°; S13-C14-S15-N16 -83°; C14-S15-N16-H41 -145°; C2 on C5 axial; C19 on C5 equatorial; N11 on C10 equatorial; hydrogen bond N16-H···N11 1.99 Å | 0.00
- 2: C1-C2-C5-C6 -50°; N11-C12-S13-C14 -32°; C12-S13-C14-S15 -73°; S13-C14-S15-N16 -55°; C14-S15-N16-H41 -74° | 1.02
- 3: C1-C2-C5-C6 -49°; N11-C12-S13-C14 -31°; C12-S13-C14-S15 -75°; S13-C14-S15-N16 -59°; C14-S15-N16-H41 96° | 1.46
- 4: C1-C2-C5-C6 -173°; N11-C12-S13-C14 -97°; C12-S13-C14-S15 45°; S13-C14-S15-N16 35°; C14-S15-N16-H41 67°; hydrogen bond N16-H···N11 2.00 Å | 1.85
- 5: C1-C2-C5-C6 69°; N11-C12-S13-C14 -66°; C12-S13-C14-S15 -87°; S13-C14-S15-N16 -60°; C14-S15-N16-H41 -129° | 2.21

CC(C)(C)[C@@]12CCO[C@@H]1[C@@H](C=O)CN2

- 1: C1-C2-C5-C6 -171°; C9-C10-C11-O12 116° | 0.00
- 2: C1-C2-C5-C6 180°; C9-C10-C11-O12 106° | 0.59
- 3: C1-C2-C5-C6 178°; C9-C10-C11-O12 17° | 0.99
- 4: C1-C2-C5-C6 178°; C9-C10-C11-O12 120° | 1.49
- 5: C1-C2-C5-C6 178°; C9-C10-C11-O12 31° | 1.90